Conformers (computed, gas phase, atoms numbered as in the SMILES, hydrogens last, ±0.4 kJ/mol)

C#CC[C@H](O)/C=C/C(=O)c1ccncc1:

conformer	shape	energy above the lowest (kJ/mol)
1	C2-C3-C4-O5 58°; C3-C4-O5-H20 -51°; C3-C4-C6-C7 128°; C6-C7-C8-O9 -6°; C7-C8-C10-C11 -18°	0.0
2	C2-C3-C4-O5 -58°; C3-C4-O5-H20 54°; C3-C4-C6-C7 124°; C6-C7-C8-O9 -155°; C7-C8-C10-C11 -142°	3.1
3	C2-C3-C4-O5 60°; C3-C4-O5-H20 -61°; C3-C4-C6-C7 -5°; C6-C7-C8-O9 16°; C7-C8-C10-C11 19°	4.1
4	C2-C3-C4-O5 180°; C3-C4-O5-H20 -178°; C3-C4-C6-C7 -124°; C6-C7-C8-O9 152°; C7-C8-C10-C11 148°	4.4
5	C2-C3-C4-O5 -175°; C3-C4-O5-H20 66°; C3-C4-C6-C7 123°; C6-C7-C8-O9 7°; C7-C8-C10-C11 -162°	4.6

O=S(=O)(N[C@H]1CC[C@H]2C[C@H]3CCC[C@H]3C[C@@H]2OC1)[C@H]1CCSC1:

conformer	shape	energy above the lowest (kJ/mol)
1	O1-S2-N4-C5 -178°; S2-N4-C5-C6 130°; O1-S2-C19-C20 -51°; C7 on C8 equatorial; C11 on C10 equatorial; C13 on C14 axial; O17 on C16 equatorial	0.0
2	O1-S2-N4-C5 9°; S2-N4-C5-C6 143°; O1-S2-C19-C20 -52°; C7 on C8 equatorial; C11 on C10 equatorial; C13 on C14 axial; O17 on C16 equatorial	1.7
3	O1-S2-N4-C5 -18°; S2-N4-C5-C6 85°; O1-S2-C19-C20 -179°; C7 on C8 equatorial; C11 on C10 equatorial; C13 on C14 axial; O17 on C16 equatorial	12.6
4	O1-S2-N4-C5 11°; S2-N4-C5-C6 162°; O1-S2-C19-C20 64°; C7 on C8 equatorial; C11 on C10 equatorial; C13 on C14 axial; O17 on C16 equatorial	17.3
5	O1-S2-N4-C5 23°; S2-N4-C5-C6 153°; O1-S2-C19-C20 64°	22.1

O=S(=O)(N[C@H]1CC[C@H]2C[C@@H]3CCC[C@H]3C[C@H]2OC1)[C@@H]1CCSC1:

conformer	shape	energy above the lowest (kJ/mol)
1	O1-S2-N4-C5 152°; S2-N4-C5-C6 141°; O1-S2-C19-C20 46°; C7 on C8 axial; C11 on C10 equatorial; C13 on C14 equatorial; O17 on C16 equatorial	0.0
2	O1-S2-N4-C5 143°; S2-N4-C5-C6 164°; O1-S2-C19-C20 -67°; C7 on C8 axial; C11 on C10 equatorial; C13 on C14 equatorial; O17 on C16 equatorial	14.7
3	O1-S2-N4-C5 145°; S2-N4-C5-C6 163°; O1-S2-C19-C20 47°; C7 on C8 axial; C11 on C10 equatorial; C13 on C14 equatorial; O17 on C16 equatorial	16.2
4	O1-S2-N4-C5 -18°; S2-N4-C5-C6 81°; O1-S2-C19-C20 168°; C7 on C8 axial; C11 on C10 equatorial; C13 on C14 equatorial; O17 on C16 equatorial	16.4
5	O1-S2-N4-C5 -8°; S2-N4-C5-C6 85°; O1-S2-C19-C20 53°; C7 on C8 axial; C11 on C10 equatorial; C13 on C14 equatorial; O17 on C16 equatorial	16.8

C=C(C)c1cccc(-c2ccc(OC)cc2)c1:

conformer	shape	energy above the lowest (kJ/mol)
1	C1-C2-C4-C5 -30°; C7-C8-C9-C10 -38°; C11-C12-O13-C14 -180°	0.0
2	C1-C2-C4-C5 148°; C7-C8-C9-C10 -38°; C11-C12-O13-C14 -179°	0.0
3	C1-C2-C4-C5 155°; C7-C8-C9-C10 38°; C11-C12-O13-C14 0°	0.1
4	C1-C2-C4-C5 -31°; C7-C8-C9-C10 -37°; C11-C12-O13-C14 0°	0.1

CC[P@](c1cc(/N=N/c2nnns2)no1)[C@H](F)Cl:

conformer	shape	energy above the lowest (kJ/mol)
1	C1-C2-P3-C4 -72°; C2-P3-C4-C5 135°; C5-C6-N7-N8 -4°; N7-N8-C9-N10 -44°; C2-P3-C16-F17 -70°	0.0
2	C1-C2-P3-C4 -180°; C2-P3-C4-C5 136°; C5-C6-N7-N8 172°; N7-N8-C9-N10 -178°; C2-P3-C16-F17 -73°	2.2
3	C1-C2-P3-C4 180°; C2-P3-C4-C5 130°; C5-C6-N7-N8 2°; N7-N8-C9-N10 42°; C2-P3-C16-F17 -74°	2.6
4	C1-C2-P3-C4 169°; C2-P3-C4-C5 178°; C5-C6-N7-N8 -1°; N7-N8-C9-N10 -40°; C2-P3-C16-F17 173°	5.9

CC[P@](c1cc(/N=N\c2nnns2)no1)[C@H](F)Cl:

conformer	shape	energy above the lowest (kJ/mol)
1	C1-C2-P3-C4 -68°; C2-P3-C4-C5 126°; C5-C6-N7-N8 -128°; N7-N8-C9-N10 61°; C2-P3-C16-F17 -71°	0.0
2	C1-C2-P3-C4 -74°; C2-P3-C4-C5 135°; C5-C6-N7-N8 129°; N7-N8-C9-N10 -62°; C2-P3-C16-F17 -72°	2.3
3	C1-C2-P3-C4 -75°; C2-P3-C4-C5 -19°; C5-C6-N7-N8 131°; N7-N8-C9-N10 -63°; C2-P3-C16-F17 46°	4.4
4	C1-C2-P3-C4 -76°; C2-P3-C4-C5 -27°; C5-C6-N7-N8 -133°; N7-N8-C9-N10 64°; C2-P3-C16-F17 45°	4.8